Enthalpies of isomers (calculated, gas phase, 298.15 K, ±1.1 kJ/mol):

C8H9NO2S

isomer: relative enthalpy (kJ/mol)
- O=C(O)C/C=N/Cc1cccs1: 0.0
- O=C(O)C/C=N\Cc1cccs1: 18.6

C8H12O3

- C=C[C@H](CO)OC/C=C\C=O: 7.9
- C=C[C@H](CO)OC/C=C/C=O: 0.0

C11H15N9O2

- CN(c1cn[nH]n1)[C@H]1CCN[C@]1(Nc1cncnn1)C(=O)O: 12.6
- CN(c1cn[nH]n1)[C@H]1CCN[C@@]1(Nc1cncnn1)C(=O)O: 0.0

C5H4N2O

- C#Cc1coc(N)n1: 136.1
- O=Cc1ccncn1: 0.0
- N#CC[C@H](C#N)C=O: 50.1
- C#C[C@H](CC#N)N=O: 381.1
- C#Cc1nc(N)co1: 163.6